Reaction thermochemistry (computed, gas phase, 298.15 K, from a machine-learned potential, ±0.6 kcal/mol):

reaction	type	heat of reaction (kcal/mol)
O=C1CCC(O)N1 -> O=C1CCC(=O)N1 + [H][H] (hydrogen)	loss of hydrogen from the alcohol	3.2
O=C1CCC(O)N1 -> O=C1CC=CN1 + O (water)	loss of water	12.8
O=C1CCC(OC(F)(F)F)N1 + ClCl (chlorine) -> O=C1CC(Cl)C(OC(F)(F)F)N1 + Cl (hydrogen chloride)	chlorination of a saturated carbon	-27.5
O=C1CCC(OC(F)(F)F)N1 + ClCl (chlorine) -> O=C1NC(OC(F)(F)F)CC1Cl + Cl (hydrogen chloride)	chlorination of a saturated carbon	-25.2
O=C1CCC([N+](=O)[O-])N1 + ClCl (chlorine) -> O=C1NC([N+](=O)[O-])CC1Cl + Cl (hydrogen chloride)	chlorination of a saturated carbon	-24.9
O=C1CCC([N+](=O)[O-])N1 + ClCl (chlorine) -> O=C1CCC(Cl)([N+](=O)[O-])N1 + Cl (hydrogen chloride)	chlorination of a saturated carbon	-25.5
O=C1CCC([SiH3])N1 + ClCl (chlorine) -> O=C1NC([SiH3])CC1Cl + Cl (hydrogen chloride)	chlorination of a saturated carbon	-27.4
O=C1CCC([SiH3])N1 + ClCl (chlorine) -> O=C1CCC([SiH3])(Cl)N1 + Cl (hydrogen chloride)	chlorination of a saturated carbon	-34.0